Bond dissociation enthalpy by substituent, computed (gas phase, 298.15 K, ±0.02 eV)

substituent: molecule | product | bond dissociation enthalpy (eV)
ethyl: CCCOC(=O)c1cccc(Cl)c1 | CCCOC(=O)c1cc[c]c(Cl)c1 + [H] | 4.969
methylthio: CSCOC(=O)c1cccc(Cl)c1 | CSCOC(=O)c1cc[c]c(Cl)c1 + [H] | 4.970
ethynyl: C#CCOC(=O)c1cccc(Cl)c1 | C#CCOC(=O)c1cc[c]c(Cl)c1 + [H] | 4.970
trifluoromethyl: O=C(OCC(F)(F)F)c1cccc(Cl)c1 | O=C(OCC(F)(F)F)c1cc[c]c(Cl)c1 + [H] | 4.975
cyclopropyl: O=C(OCC1CC1)c1cccc(Cl)c1 | O=C(OCC1CC1)c1cc[c]c(Cl)c1 + [H] | 4.967
methoxycarbonyl: COC(=O)COC(=O)c1cccc(Cl)c1 | COC(=O)COC(=O)c1cc[c]c(Cl)c1 + [H] | 4.969
dimethylamino: CN(C)COC(=O)c1cccc(Cl)c1 | CN(C)COC(=O)c1cc[c]c(Cl)c1 + [H] | 4.967
acetamido: CC(=O)NCOC(=O)c1cccc(Cl)c1 | CC(=O)NCOC(=O)c1cc[c]c(Cl)c1 + [H] | 4.970
isopropyl: CC(C)COC(=O)c1cccc(Cl)c1 | CC(C)COC(=O)c1cc[c]c(Cl)c1 + [H] | 4.967
amino: NCOC(=O)c1cccc(Cl)c1 | NCOC(=O)c1cc[c]c(Cl)c1 + [H] | 4.970
methyl: CCOC(=O)c1cccc(Cl)c1 | CCOC(=O)c1cc[c]c(Cl)c1 + [H] | 4.968
methoxy: COCOC(=O)c1cccc(Cl)c1 | COCOC(=O)c1cc[c]c(Cl)c1 + [H] | 4.970
mercapto: O=C(OCS)c1cccc(Cl)c1 | O=C(OCS)c1cc[c]c(Cl)c1 + [H] | 4.971
H: COC(=O)c1cccc(Cl)c1 | COC(=O)c1cc[c]c(Cl)c1 + [H] | 4.969
bromo: O=C(OCBr)c1cccc(Cl)c1 | O=C(OCBr)c1cc[c]c(Cl)c1 + [H] | 4.973
tert-butyl: CC(C)(C)COC(=O)c1cccc(Cl)c1 | CC(C)(C)COC(=O)c1cc[c]c(Cl)c1 + [H] | 4.968
methylsulfonyl: CS(=O)(=O)COC(=O)c1cccc(Cl)c1 | CS(=O)(=O)COC(=O)c1cc[c]c(Cl)c1 + [H] | 4.977
hydroxymethyl: O=C(OCCO)c1cccc(Cl)c1 | O=C(OCCO)c1cc[c]c(Cl)c1 + [H] | 4.972
phenyl: O=C(OCc1ccccc1)c1cccc(Cl)c1 | O=C(OCc1ccccc1)c1cc[c]c(Cl)c1 + [H] | 4.967
carboxy: O=C(O)COC(=O)c1cccc(Cl)c1 | O=C(O)COC(=O)c1cc[c]c(Cl)c1 + [H] | 4.971

4-methoxyphenyl: COc1ccc(CC(Br)C#N)cc1 | COc1ccc([CH]C(Br)C#N)cc1 + [H] | 3.782
mercapto: N#CC(Br)CS | N#CC(Br)[CH]S + [H] | 4.041
H: CC(Br)C#N | [CH2]C(Br)C#N + [H] | 4.377
acetyl: CC(=O)CC(Br)C#N | CC(=O)[CH]C(Br)C#N + [H] | 4.035
4-fluorophenyl: N#CC(Br)Cc1ccc(F)cc1 | N#CC(Br)[CH]c1ccc(F)cc1 + [H] | 3.823
fluoro: N#CC(Br)CF | N#CC(Br)[CH]F + [H] | 4.250
cyclopropyl: N#CC(Br)CC1CC1 | N#CC(Br)[CH]C1CC1 + [H] | 4.092
hydroxy: N#CC(Br)CO | N#CC(Br)[CH]O + [H] | 4.039
nitro: N#CC(Br)C[N+](=O)[O-] | N#CC(Br)[CH][N+](=O)[O-] + [H] | 4.240

H: C=C(C)CP | [CH2]C(=C)C + [PH2] | 2.511
dihydroxyboryl: C=C(C)CPB(O)O | [CH2]C(=C)C + OB(O)[PH] | 2.553
propargyl: C#CCPCC(=C)C | C#CC[PH] + [CH2]C(=C)C | 2.682
nitro: C=C(C)CP[N+](=O)[O-] | [CH2]C(=C)C + O=[N+]([O-])[PH] | 2.761
allyl: C=CCPCC(=C)C | C=CC[PH] + [CH2]C(=C)C | 2.637
4-aminophenyl: C=C(C)CPc1ccc(N)cc1 | [CH2]C(=C)C + Nc1ccc([PH])cc1 | 2.374
hydroxy: C=C(C)CPO | [CH2]C(=C)C + O[PH] | 2.627
2-oxopropyl: C=C(C)CPCC(C)=O | [CH2]C(=C)C + CC(=O)C[PH] | 2.676